Enthalpies of homolysis of CC(=O)C(C)C[N+](=O)[O-], calculated (gas phase, 298.15 K, ±0.02 eV)

bond: radicals formed, enthalpy of homolysis (eV)
- C-C: [CH3] + CC([C]=O)C[N+](=O)[O-], 3.750
- C-C: C[C]=O + C[CH]C[N+](=O)[O-], 3.570
- C-C: CC(=O)[CH]C[N+](=O)[O-] + [CH3], 3.659
- C-C: C[CH]C(C)=O + [CH2][N+](=O)[O-], 3.543
- C-H: [CH2]C(=O)C(C)C[N+](=O)[O-] + [H], 4.196
- C-H: C[C](C[N+](=O)[O-])C(C)=O + [H], 3.951
- C-H: [CH2]C(C[N+](=O)[O-])C(C)=O + [H], 4.409
- C-H: CC(=O)C(C)[CH][N+](=O)[O-] + [H], 4.258
- C-N: [CH2]C(C)C(C)=O + O=[N+][O-], 2.754